Bond lengths and angles, computed (gas phase, atoms numbered as in the SMILES, hydrogens last):

CC/C=C\C=N/CC:

{"bond": "C1-C2", "length_angstrom": 1.528}
{"bond": "C2-C3", "length_angstrom": 1.496}
{"bond": "C3=C4", "length_angstrom": 1.343}
{"bond": "C4-C5", "length_angstrom": 1.462}
{"bond": "C5=N6", "length_angstrom": 1.279}
{"bond": "N6-C7", "length_angstrom": 1.461}
{"bond": "C7-C8", "length_angstrom": 1.516}
{"bond": "C1-H9", "length_angstrom": 1.088}
{"bond": "C1-H10", "length_angstrom": 1.089}
{"bond": "C1-H11", "length_angstrom": 1.090}
{"bond": "C2-H12", "length_angstrom": 1.093}
{"bond": "C2-H13", "length_angstrom": 1.088}
{"bond": "C3-H14", "length_angstrom": 1.086}
{"bond": "C4-H15", "length_angstrom": 1.081}
{"bond": "C5-H16", "length_angstrom": 1.086}
{"bond": "C7-H17", "length_angstrom": 1.094}
{"bond": "C7-H18", "length_angstrom": 1.094}
{"bond": "C8-H19", "length_angstrom": 1.089}
{"bond": "C8-H20", "length_angstrom": 1.088}
{"bond": "C8-H21", "length_angstrom": 1.088}

{"angle": "C1-C2-C3", "value_degrees": 111.2}
{"angle": "C2-C3-C4", "value_degrees": 128.0}
{"angle": "C3-C4-C5", "value_degrees": 124.9}
{"angle": "C4-C5-N6", "value_degrees": 127.2}
{"angle": "C5-N6-C7", "value_degrees": 118.9}
{"angle": "N6-C7-C8", "value_degrees": 109.7}

C(=N\c1ccccc1)/[C@H]1CCCCSCC1:

{"bond": "C1=N2", "length_angstrom": 1.272}
{"bond": "N2-C3", "length_angstrom": 1.413}
{"bond": "C3:C4", "length_angstrom": 1.395}
{"bond": "C4:C5", "length_angstrom": 1.391}
{"bond": "C5:C6", "length_angstrom": 1.390}
{"bond": "C6:C7", "length_angstrom": 1.392}
{"bond": "C7:C8", "length_angstrom": 1.388}
{"bond": "C1-C9", "length_angstrom": 1.500}
{"bond": "C9-C10", "length_angstrom": 1.536}
{"bond": "C10-C11", "length_angstrom": 1.534}
{"bond": "C11-C12", "length_angstrom": 1.524}
{"bond": "C12-C13", "length_angstrom": 1.528}
{"bond": "C13-S14", "length_angstrom": 1.812}
{"bond": "S14-C15", "length_angstrom": 1.820}
{"bond": "C15-C16", "length_angstrom": 1.532}
{"bond": "C8:C3", "length_angstrom": 1.395}
{"bond": "C16-C9", "length_angstrom": 1.531}
{"bond": "C1-H17", "length_angstrom": 1.097}
{"bond": "C4-H18", "length_angstrom": 1.082}
{"bond": "C5-H19", "length_angstrom": 1.081}
{"bond": "C6-H20", "length_angstrom": 1.080}
{"bond": "C7-H21", "length_angstrom": 1.081}
{"bond": "C8-H22", "length_angstrom": 1.081}
{"bond": "C9-H23", "length_angstrom": 1.097}
{"bond": "C10-H24", "length_angstrom": 1.092}
{"bond": "C10-H25", "length_angstrom": 1.091}
{"bond": "C11-H26", "length_angstrom": 1.090}
{"bond": "C11-H27", "length_angstrom": 1.090}
{"bond": "C12-H28", "length_angstrom": 1.094}
{"bond": "C12-H29", "length_angstrom": 1.091}
{"bond": "C13-H30", "length_angstrom": 1.090}
{"bond": "C13-H31", "length_angstrom": 1.090}
{"bond": "C15-H32", "length_angstrom": 1.090}
{"bond": "C15-H33", "length_angstrom": 1.089}
{"bond": "C16-H34", "length_angstrom": 1.090}
{"bond": "C16-H35", "length_angstrom": 1.090}

{"angle": "N2-C1-C9", "value_degrees": 123.0}
{"angle": "C1-N2-C3", "value_degrees": 118.0}
{"angle": "N2-C3-C4", "value_degrees": 122.3}
{"angle": "N2-C3-C8", "value_degrees": 118.1}
{"angle": "C4-C3-C8", "value_degrees": 119.6}
{"angle": "C3-C4-C5", "value_degrees": 120.0}
{"angle": "C4-C5-C6", "value_degrees": 120.3}
{"angle": "C5-C6-C7", "value_degrees": 119.6}
{"angle": "C6-C7-C8", "value_degrees": 120.3}
{"angle": "C7-C8-C3", "value_degrees": 120.1}
{"angle": "C1-C9-C10", "value_degrees": 107.9}
{"angle": "C1-C9-C16", "value_degrees": 112.6}
{"angle": "C10-C9-C16", "value_degrees": 114.8}
{"angle": "C9-C10-C11", "value_degrees": 113.8}

O=Cc1ccc(B(O)O)nn1:

{"bond": "O1=C2", "length_angstrom": 1.202}
{"bond": "C2-C3", "length_angstrom": 1.495}
{"bond": "C3:C4", "length_angstrom": 1.393}
{"bond": "C4:C5", "length_angstrom": 1.379}
{"bond": "C5:C6", "length_angstrom": 1.395}
{"bond": "C6-B7", "length_angstrom": 1.577}
{"bond": "B7-O8", "length_angstrom": 1.357}
{"bond": "B7-O9", "length_angstrom": 1.351}
{"bond": "C6:N10", "length_angstrom": 1.348}
{"bond": "N10:N11", "length_angstrom": 1.321}
{"bond": "N11:C3", "length_angstrom": 1.337}
{"bond": "C2-H12", "length_angstrom": 1.106}
{"bond": "C4-H13", "length_angstrom": 1.082}
{"bond": "C5-H14", "length_angstrom": 1.080}
{"bond": "O8-H15", "length_angstrom": 0.960}
{"bond": "O9-H16", "length_angstrom": 0.965}

{"angle": "O1-C2-C3", "value_degrees": 124.9}
{"angle": "C2-C3-C4", "value_degrees": 119.2}
{"angle": "C2-C3-N11", "value_degrees": 117.2}
{"angle": "C4-C3-N11", "value_degrees": 123.6}
{"angle": "C3-C4-C5", "value_degrees": 117.3}
{"angle": "C4-C5-C6", "value_degrees": 117.4}
{"angle": "C5-C6-B7", "value_degrees": 124.6}
{"angle": "C5-C6-N10", "value_degrees": 122.0}
{"angle": "B7-C6-N10", "value_degrees": 113.5}
{"angle": "C6-B7-O8", "value_degrees": 118.4}
{"angle": "C6-B7-O9", "value_degrees": 119.6}
{"angle": "O8-B7-O9", "value_degrees": 122.0}
{"angle": "C6-N10-N11", "value_degrees": 121.0}
{"angle": "N10-N11-C3", "value_degrees": 118.8}

COP(=O)(C/C=C/CN)OC:

{"bond": "C1-O2", "length_angstrom": 1.434}
{"bond": "O2-P3", "length_angstrom": 1.578}
{"bond": "P3=O4", "length_angstrom": 1.464}
{"bond": "P3-C5", "length_angstrom": 1.794}
{"bond": "C5-C6", "length_angstrom": 1.499}
{"bond": "C6=C7", "length_angstrom": 1.333}
{"bond": "C7-C8", "length_angstrom": 1.495}
{"bond": "C8-N9", "length_angstrom": 1.466}
{"bond": "P3-O10", "length_angstrom": 1.587}
{"bond": "O10-C11", "length_angstrom": 1.434}
{"bond": "C1-H12", "length_angstrom": 1.088}
{"bond": "C1-H13", "length_angstrom": 1.088}
{"bond": "C1-H14", "length_angstrom": 1.084}
{"bond": "C5-H15", "length_angstrom": 1.090}
{"bond": "C5-H16", "length_angstrom": 1.090}
{"bond": "C6-H17", "length_angstrom": 1.084}
{"bond": "C7-H18", "length_angstrom": 1.085}
{"bond": "C8-H19", "length_angstrom": 1.095}
{"bond": "C8-H20", "length_angstrom": 1.091}
{"bond": "N9-H21", "length_angstrom": 1.012}
{"bond": "N9-H22", "length_angstrom": 1.011}
{"bond": "C11-H23", "length_angstrom": 1.087}
{"bond": "C11-H24", "length_angstrom": 1.087}
{"bond": "C11-H25", "length_angstrom": 1.086}

{"angle": "C1-O2-P3", "value_degrees": 118.0}
{"angle": "O2-P3-O4", "value_degrees": 116.8}
{"angle": "O2-P3-C5", "value_degrees": 101.2}
{"angle": "O2-P3-O10", "value_degrees": 102.0}
{"angle": "O4-P3-C5", "value_degrees": 115.5}
{"angle": "O4-P3-O10", "value_degrees": 113.8}
{"angle": "C5-P3-O10", "value_degrees": 105.9}
{"angle": "P3-C5-C6", "value_degrees": 109.5}
{"angle": "C5-C6-C7", "value_degrees": 123.9}
{"angle": "C6-C7-C8", "value_degrees": 123.5}
{"angle": "C7-C8-N9", "value_degrees": 109.3}
{"angle": "P3-O10-C11", "value_degrees": 120.9}

N#C[C@H](C=O)/C=C\CN:

{"bond": "N1#C2", "length_angstrom": 1.156}
{"bond": "C2-C3", "length_angstrom": 1.463}
{"bond": "C3-C4", "length_angstrom": 1.534}
{"bond": "C4=O5", "length_angstrom": 1.202}
{"bond": "C3-C6", "length_angstrom": 1.508}
{"bond": "C6=C7", "length_angstrom": 1.334}
{"bond": "C7-C8", "length_angstrom": 1.500}
{"bond": "C8-N9", "length_angstrom": 1.460}
{"bond": "C3-H10", "length_angstrom": 1.094}
{"bond": "C4-H11", "length_angstrom": 1.102}
{"bond": "C6-H12", "length_angstrom": 1.083}
{"bond": "C7-H13", "length_angstrom": 1.084}
{"bond": "C8-H14", "length_angstrom": 1.093}
{"bond": "C8-H15", "length_angstrom": 1.096}
{"bond": "N9-H16", "length_angstrom": 1.011}
{"bond": "N9-H17", "length_angstrom": 1.014}

{"angle": "N1-C2-C3", "value_degrees": 177.8}
{"angle": "C2-C3-C4", "value_degrees": 109.5}
{"angle": "C2-C3-C6", "value_degrees": 111.2}
{"angle": "C4-C3-C6", "value_degrees": 113.0}
{"angle": "C3-C4-O5", "value_degrees": 122.4}
{"angle": "C3-C6-C7", "value_degrees": 127.0}
{"angle": "C6-C7-C8", "value_degrees": 130.4}
{"angle": "C7-C8-N9", "value_degrees": 114.0}